**Calculated enthalpies of isomers of C15H18F3NO2 (isolated molecules, 298.15 K, machine-learned potential, ±0.9 kcal/mol)**

| isomer | relative enthalpy (kcal/mol) |
| --- | --- |
| C[C@@H]1CC[C@H](OC(F)(F)F)C[C@H]1C(=O)Nc1ccccc1 | 0.0 |
| COc1ccc(/N=C/C2CCCCC2)c(OC(F)(F)F)c1 | 40.5 |
| O/N=C/c1c(OCC2CCCCC2)cccc1C(F)(F)F | 63.1 |
| C#C[C@@]12NCC[C@@H]1[C@@H](C)[C@]1(C(=O)OC)C[C@H](C(F)(F)F)[C@H]21 | 75.2 |